## Enthalpies of homolysis of C=COC(C=C)c1ccc(N)cc1 (computed, gas phase, 298.15 K, ±0.6 kcal/mol)

| bond | radicals formed | enthalpy of homolysis (kcal/mol) |
| --- | --- | --- |
| C-O | C=C[O] + C=C[CH]c1ccc(N)cc1 | 43.5 |
| C-H | C=CO[C](C=C)c1ccc(N)cc1 + hydrogen atom ([H]) | 79.7 |
| C-C | C=CO[CH]c1ccc(N)cc1 + vinyl radical ([CH]=C) | 86.6 |
| C-C | C=C[CH]OC=C + Nc1cc[c]cc1 | 87.2 |
| N-H | C=COC(C=C)c1ccc([NH])cc1 + hydrogen atom ([H]) | 90.8 |
| C-O | vinyl radical ([CH]=C) + C=CC([O])c1ccc(N)cc1 | 100.7 |
| C-N | C=COC(C=C)c1cc[c]cc1 + amino radical ([NH2]) | 104.3 |
| C-H | C=[C]C(OC=C)c1ccc(N)cc1 + hydrogen atom ([H]) | 109.3 |
| C-H | C=[C]OC(C=C)c1ccc(N)cc1 + hydrogen atom ([H]) | 109.5 |
| C-H | [CH]=CC(OC=C)c1ccc(N)cc1 + hydrogen atom ([H]) | 111.8 |
| C-H | C=COC(C=C)c1[c]cc(N)cc1 + hydrogen atom ([H]) | 112.6 |
| C-H | [CH]=COC(C=C)c1ccc(N)cc1 + hydrogen atom ([H]) | 113.0 |
| C-H | C=COC(C=C)c1c[c]c(N)cc1 + hydrogen atom ([H]) | 113.2 |